Bond strengths of C#CC1CCN(S)CC1 (calculated, gas phase, 298.15 K, ±0.5 kcal/mol)

bond: radicals formed | bond dissociation enthalpy (kcal/mol)
C-C: [C]#C + SN1CC[CH]CC1 | 124.4
N-S: C#CC1CC[N]CC1 + sulfanyl radical ([SH]) | 63.1
C-H: [C]#CC1CCN(S)CC1 + hydrogen atom ([H]) | 133.0
C-H: C#C[C]1CCN(S)CC1 + hydrogen atom ([H]) | 87.5
C-H: C#CC1[CH]CN(S)CC1 + hydrogen atom ([H]) | 101.6
C-H: C#CC1C[CH]N(S)CC1 + hydrogen atom ([H]) | 93.6
S-H: C#CC1CCN([S])CC1 + hydrogen atom ([H]) | 70.3